Reaction energies, computed (isolated molecules, 298.15 K, ±0.7 kcal/mol)

| reaction | ΔH (kcal/mol) |
| --- | --- |
| O=CC(C=CC1CC1)C(F)(F)F + methylamine (CN) ⇌ CN=CC(C=CC1CC1)C(F)(F)F + water (O) | -7.6 |
| O=CC(C=CC1CC1)C(F)(F)F + water (O) ⇌ O=CC(C(O)CC1CC1)C(F)(F)F | -9.8 |
| O=CC(C=CC1CC1)C(F)(F)F + water (O) ⇌ O=CC(CC(O)C1CC1)C(F)(F)F | -13.5 |
| O=CC(C=CC1CC1)C(F)(F)F + hydrogen bromide (Br) ⇌ O=CC(CC(Br)C1CC1)C(F)(F)F | -18.9 |